**Enthalpies of isomers, computed (isolated molecules, 298.15 K, ±0.9 kJ/mol)**

C14H11N5O4:

isomer	ΔH relative to the lowest isomer listed (kJ/mol)
O=C(O)n1nnc2c(/C=N/O)ncc([C@@H](O)c3ccccc3)c21	0
O=C(O)n1nnc2c(/C=N\O)ncc([C@@H](O)c3ccccc3)c21	5

C8H8O3S:

isomer	ΔH relative to the lowest isomer listed (kJ/mol)
O=C(/C=C(\O)S)Cc1ccco1	0
O=C(/C=C(/O)S)Cc1ccco1	28

C5H7NO4:

isomer	ΔH relative to the lowest isomer listed (kJ/mol)
O=[N+]([O-])C/C(O)=C/[C@@H]1CO1	0
O=[N+]([O-])C/C(O)=C\[C@@H]1CO1	17